Reaction enthalpies from bond strengths (computed, gas phase, 298.15 K, bond dissociation enthalpies in kJ/mol, from a machine-learned potential, ±2 kJ/mol):

NCOC[N+](=O)[O-] + O -> NCO + O=[N+]([O-])CO
Broken: C-O in NCOC[N+](=O)[O-] 360.5, O-H in O 496.4
Formed: C-O in NCO 386.6, O-H in O=[N+]([O-])CO 453.5
ΔH = 856.9 - 840.1 = 16.8 kJ/mol

COC(=N)CC(F)F + C -> CCC(=N)OC + FCF
Broken: C-C in COC(=N)CC(F)F 370.6, C-H in C 438.0
Formed: C-C in CCC(=N)OC 349.5, C-H in FCF 425.1
ΔH = 808.6 - 774.6 = 34.0 kJ/mol